Conformers, computed (isolated molecules, atoms numbered as in the SMILES, hydrogens last, ±0.4 kJ/mol)

CSN1CCN(C(F)(F)F)CC1:

conformer: shape, ΔE (kJ/mol)
1: C1-S2-N3-C4 -66°; C5-N6-C7-F8 176°; S2 on N3 equatorial; C7 on N6 equatorial, 0.00
2: C1-S2-N3-C4 -117°; C5-N6-C7-F8 -176°; S2 on N3 equatorial; C7 on N6 equatorial, 4.57
3: C1-S2-N3-C4 117°; C5-N6-C7-F8 65°; S2 on N3 axial; C7 on N6 equatorial, 7.64
4: C1-S2-N3-C4 -108°; C5-N6-C7-F8 53°; S2 on N3 equatorial; C7 on N6 axial, 13.38
5: C1-S2-N3-C4 116°; C5-N6-C7-F8 -68°; S2 on N3 axial; C7 on N6 axial, 16.86

CSN1CCN(C(N)=O)CC1:

1: C1-S2-N3-C4 -65°; C5-N6-C7-N8 173°; N6-C7-N8-H19 35°, 0.00
2: C1-S2-N3-C4 -65°; C5-N6-C7-N8 -168°; N6-C7-N8-H19 171°, 1.90
3: C1-S2-N3-C4 -115°; C5-N6-C7-N8 -172°; N6-C7-N8-H19 -34°, 5.76
4: C1-S2-N3-C4 114°; C5-N6-C7-N8 9°; N6-C7-N8-H19 -37°, 6.93
5: C1-S2-N3-C4 111°; C5-N6-C7-N8 -177°; N6-C7-N8-H19 33°, 27.36

CSN1CCN(C)CC1:

1: C1-S2-N3-C4 125°; S2 on N3 equatorial; C7 on N6 equatorial, 0.00
2: C1-S2-N3-C4 -122°; S2 on N3 equatorial; C7 on N6 axial, 14.13
3: C1-S2-N3-C4 66°, 31.52

CSN1CCN(NC(C)=O)CC1:

1: C1-S2-N3-C4 -113°; C5-N6-N7-C8 -105°; N6-N7-C8-C9 -11°; S2 on N3 equatorial; N7 on N6 equatorial, 0.00
2: C1-S2-N3-C4 116°; C5-N6-N7-C8 -110°; N6-N7-C8-C9 -8°; S2 on N3 axial; N7 on N6 equatorial, 2.24
3: C1-S2-N3-C4 116°; C5-N6-N7-C8 63°; N6-N7-C8-C9 -179°; S2 on N3 axial; N7 on N6 equatorial, 5.96
4: C1-S2-N3-C4 66°; C5-N6-N7-C8 -68°; N6-N7-C8-C9 180°; S2 on N3 equatorial; N7 on N6 axial, 14.18
5: C1-S2-N3-C4 117°; C5-N6-N7-C8 117°; N6-N7-C8-C9 1°; S2 on N3 axial; N7 on N6 axial, 14.59

CSN1CCN(S)CC1:

1: C1-S2-N3-C4 66°; C5-N6-S7-H17 64°; S2 on N3 equatorial; S7 on N6 equatorial, 0.00
2: C1-S2-N3-C4 67°; C5-N6-S7-H17 -66°; S2 on N3 equatorial; S7 on N6 axial, 8.38
3: C1-S2-N3-C4 67°; C5-N6-S7-H17 -117°; S2 on N3 equatorial; S7 on N6 equatorial, 10.97
4: C1-S2-N3-C4 -109°; C5-N6-S7-H17 -66°; S2 on N3 equatorial; S7 on N6 axial, 13.19
5: C1-S2-N3-C4 116°; C5-N6-S7-H17 -66°; S2 on N3 axial; S7 on N6 axial, 17.97

CSN1CCNCC1:

1: C1-S2-N3-C4 66°; S2 on N3 equatorial, 0.00
2: C1-S2-N3-C4 -117°; S2 on N3 equatorial, 5.12
3: C1-S2-N3-C4 116°; S2 on N3 axial, 12.90
4: C1-S2-N3-C4 -74°; S2 on N3 axial, 17.28
5: C1-S2-N3-C4 -69°, 26.86